Calculated isomers of C7H16O2Si (isolated molecules, 298.15 K, from a machine-learned potential, ±0.8 kJ/mol)

isomer: enthalpy above the lowest of these (kJ/mol)
- C[Si](C)(C)CO/C=C/CO: 0.0
- C[Si](C)(C)CO/C=C\CO: 8.6